Calculated enthalpies of homolysis (isolated molecules, 298.15 K, ±0.5 kcal/mol)

**Oc1cc2ccc(Cc3ccccc3)cc2o1**

| bond | radicals formed | enthalpy of homolysis (kcal/mol) |
| --- | --- | --- |
| O-H | [O]c1cc2ccc(Cc3ccccc3)cc2o1 + hydrogen atom ([H]) | 67.3 |
| C-H | Oc1cc2ccc([CH]c3ccccc3)cc2o1 + hydrogen atom ([H]) | 82.1 |
| C-C | [CH2]c1ccc2cc(O)oc2c1 + phenyl radical ([c]1ccccc1) | 89.5 |
| C-C | Oc1cc2cc[c]cc2o1 + benzyl radical ([CH2]c1ccccc1) | 91.0 |
| C-H | Oc1cc2ccc(Cc3c[c]ccc3)cc2o1 + hydrogen atom ([H]) | 112.5 |
| C-H | Oc1cc2ccc(Cc3[c]cccc3)cc2o1 + hydrogen atom ([H]) | 112.6 |
| C-H | Oc1cc2ccc(Cc3cc[c]cc3)cc2o1 + hydrogen atom ([H]) | 112.8 |
| C-H | Oc1cc2c[c]c(Cc3ccccc3)cc2o1 + hydrogen atom ([H]) | 112.9 |
| C-H | Oc1cc2[c]cc(Cc3ccccc3)cc2o1 + hydrogen atom ([H]) | 113.3 |
| C-H | Oc1cc2ccc(Cc3ccccc3)[c]c2o1 + hydrogen atom ([H]) | 115.0 |
| C-O | hydroxyl radical ([OH]) + [c]1cc2ccc(Cc3ccccc3)cc2o1 | 119.3 |
| C-H | Oc1[c]c2ccc(Cc3ccccc3)cc2o1 + hydrogen atom ([H]) | 121.7 |

**NCCc1ccncc1**

| bond | radicals formed | enthalpy of homolysis (kcal/mol) |
| --- | --- | --- |
| C-C | [CH2]N + [CH2]c1ccncc1 | 71.9 |
| C-N | amino radical ([NH2]) + [CH2]Cc1ccncc1 | 86.8 |
| C-H | NC[CH]c1ccncc1 + hydrogen atom ([H]) | 89.9 |
| C-H | N[CH]Cc1ccncc1 + hydrogen atom ([H]) | 92.1 |
| N-H | [NH]CCc1ccncc1 + hydrogen atom ([H]) | 100.4 |
| C-C | [CH2]CN + [c]1ccncc1 | 103.7 |
| C-H | NCCc1c[c]ncc1 + hydrogen atom ([H]) | 107.3 |
| C-H | NCCc1[c]cncc1 + hydrogen atom ([H]) | 113.0 |

**CC1CCCNCC1**

| bond | radicals formed | enthalpy of homolysis (kcal/mol) |
| --- | --- | --- |
| C-C | methyl radical ([CH3]) + [CH]1CCCNCC1 | 85.9 |
| C-H | CC1CC[CH]NCC1 + hydrogen atom ([H]) | 89.3 |
| C-H | CC1C[CH]NCCC1 + hydrogen atom ([H]) | 89.9 |
| N-H | CC1CCC[N]CC1 + hydrogen atom ([H]) | 93.5 |
| C-H | C[C]1CCCNCC1 + hydrogen atom ([H]) | 94.7 |
| C-H | CC1C[CH]CNCC1 + hydrogen atom ([H]) | 95.7 |
| C-H | CC1[CH]CCNCC1 + hydrogen atom ([H]) | 96.4 |
| C-H | CC1[CH]CNCCC1 + hydrogen atom ([H]) | 96.9 |
| C-H | [CH2]C1CCCNCC1 + hydrogen atom ([H]) | 101.6 |